Geometry, computed (isolated molecules, Å, at the energy minimum)

20
C11H7ClO
Cl -2.9348 1.6683 -0.1847
C 0.7716 0.2842 0.5917
C 1.2235 1.2458 1.5248
C -0.9667 -0.5745 -0.8925
H 2.5934 -0.8703 0.6130
H -1.6498 -2.4227 -2.6135
H -1.9586 -0.4984 -1.3174
H 0.7618 3.0197 2.6121
C 1.1628 -1.7216 -0.7165
C -0.5340 0.3965 0.0410
C -0.8843 2.4128 1.3641
C -1.3381 1.4890 0.4601
C -0.1387 -1.6063 -1.2616
H -1.5235 3.2315 1.6582
H 1.7840 -2.5468 -1.0340
H 2.2192 1.1474 1.9351
C 0.4131 2.2855 1.9005
C 1.6014 -0.7968 0.1877
O 0.0231 -3.5444 -2.6274
C -0.6253 -2.5990 -2.2407
SMILES: O=Cc1ccc2cccc(Cl)c2c1

45
C13H21N7O3S
H -0.8236 -2.1897 0.8991
H 3.7078 -0.1794 -0.4093
C 3.4852 1.1110 -3.1856
H -3.0844 0.9729 0.3530
H -2.8598 -3.0001 4.1913
C -1.2304 1.0227 -0.7424
H -3.7407 -3.0261 0.6109
H 3.0773 -0.2131 -4.4194
H -2.3527 -4.0222 0.2050
N 3.4356 3.8825 0.4752
H -4.0593 -2.4147 3.0383
C -1.8673 -1.9581 0.6502
N 3.5040 1.3437 -1.8525
C -2.6960 -3.2287 0.8694
H -0.5876 -0.4299 -2.1594
H -1.8680 1.4252 -1.5343
N 2.6004 1.4475 0.3614
O 3.0373 -0.1299 -3.4606
C 3.7114 2.5895 -1.2956
N 4.2291 3.7913 -1.5456
N -2.2688 -1.3873 3.0229
C -2.0258 1.1565 0.5606
N -2.6623 -3.7079 2.2448
C 3.2283 2.6548 -0.0332
O -1.5963 0.2806 1.5877
H -2.9150 -1.1031 -1.0400
C -2.3413 -0.9160 1.6585
H 0.0547 -0.6927 -0.5559
S 0.2038 2.1443 -0.8223
C -1.9141 -1.4741 -0.7955
O 3.8557 1.9093 -4.0157
C -0.8499 -0.4150 -1.1013
C -2.9996 -2.6409 3.1749
C 2.9394 0.5161 -0.7406
H -1.9313 2.1723 0.9401
H -1.7363 -4.0598 2.4559
H -3.4004 -0.6967 1.4554
H 2.0604 -0.0183 -1.0896
H -1.7431 -2.3339 -1.4479
H -1.2939 -1.5160 3.2725
N 4.0449 4.5915 -0.4507
H 4.6447 4.1559 -2.3842
C 1.1806 1.5944 0.6370
H 0.7653 0.6553 0.9932
H 1.0824 2.3365 1.4243
SMILES: O=C(O)N1CN(CS[C@H]2CC[C@@H]3CNCN[C@H]3OC2)c2nn[nH]c21

34
C10H16BN3O3S
C 0.3751 2.9271 -2.0226
C 1.3083 2.2125 0.0798
N -1.0473 1.4206 -3.2899
H -1.3659 3.0268 -4.4007
H 1.4134 -2.6791 0.3691
H 0.2503 3.6928 -2.7743
N -0.8685 2.1507 -4.4820
O 1.1914 -3.5428 3.2355
H -2.4567 -0.4207 0.1734
H 1.8649 -0.3067 2.7916
H 1.9162 2.4130 0.9502
C -0.0788 0.6997 -1.1864
C 0.6669 -2.9213 2.3381
C -2.4727 -0.6112 -0.8968
H 1.6300 4.1441 -0.7940
H -1.1389 0.4323 -3.4749
H -2.9154 0.2268 -1.4298
C 1.1500 3.1809 -0.9003
H -3.0430 -1.5143 -1.1049
O 2.0034 0.0646 1.9040
H 1.0865 -4.3609 0.8427
H -0.2259 -0.4970 4.3669
H 0.7601 -1.8172 4.4784
S -0.7855 -0.9015 -1.4778
H -1.1718 -2.0044 2.8455
C 0.6820 0.9639 -0.0377
C -0.1426 -1.6608 2.6887
C -0.2418 1.6842 -2.1866
H -0.2396 -3.2229 0.4188
N 0.4424 -1.0697 3.8718
B 0.8413 0.0170 1.2072
H 0.1148 2.3644 -4.6208
C 0.7276 -3.3386 0.9030
O -0.2300 -0.7520 1.6148
SMILES: CSc1c(NN)cccc1B(O)O[C@H](N)C(C)=O

34
C12H20OS
C -1.7234 1.7027 1.4034
H 1.2647 -0.9173 1.3423
H 0.9574 1.5303 -2.8446
C 0.9863 -1.4200 0.4120
H 0.0438 0.6856 2.0701
O -2.5443 0.5605 1.3102
H -2.0059 2.4245 0.6250
H 2.9410 -0.1141 -1.2175
H 0.2800 2.3499 1.5790
H 2.0035 0.2707 -3.4956
C -1.3828 -1.0662 -0.1363
H -1.9543 2.1451 2.3717
C 0.0487 -0.4931 -0.4040
H 3.2345 1.5223 -1.7675
H -3.4603 -0.6103 -0.0309
H -2.0241 -2.7962 1.0318
H -1.2329 -1.5290 1.9686
C 1.4842 0.6070 -2.5997
H 1.7751 2.4850 -0.2404
H -0.3093 1.5685 -0.8110
H 0.1129 -3.3253 -0.1090
H 1.9016 -1.6540 -0.1252
H -1.6541 -1.6494 -1.0237
C -2.5166 -0.0696 0.0444
C -1.2214 -2.0590 1.0146
C 0.1554 -2.6540 0.7518
S 0.2799 -0.6960 -2.2175
C 1.7406 1.3934 -0.2150
C 2.4514 0.8310 -1.4512
H 0.5595 -3.2125 1.5948
C 0.2617 0.9943 -0.0734
H -2.4988 0.6813 -0.7547
C -0.2340 1.4212 1.3116
H 2.2801 1.0927 0.6859
SMILES: C1CS[C@]23CCC[C@H]2COCC[C@H]3C1